Enthalpies of homolysis (calculated, gas phase, 298.15 K, from a machine-learned potential, ±2 kJ/mol)

CC(C)(C)C(CS(C)(=O)=O)C(=O)NCS:

bond: radicals formed; enthalpy of homolysis (kJ/mol)
- N-H: CC(C)(C)C(CS(C)(=O)=O)C(=O)[N]CS + [H]; 448
- C-H: [CH2]S(=O)(=O)CC(C(=O)NCS)C(C)(C)C + [H]; 439
- C-H: [CH2]C(C)(C)C(CS(C)(=O)=O)C(=O)NCS + [H]; 431
- C-N: CC(C)(C)C([C]=O)CS(C)(=O)=O + [NH]CS; 412
- C-H: CC(C)(C)C([CH]S(C)(=O)=O)C(=O)NCS + [H]; 405
- C-H: CC(C)(C)[C](CS(C)(=O)=O)C(=O)NCS + [H]; 393
- C-N: CC(C)(C)C(CS(C)(=O)=O)C([NH])=O + [CH2]S; 384
- C-H: CC(C)(C)C(CS(C)(=O)=O)C(=O)N[CH]S + [H]; 383
- S-H: CC(C)(C)C(CS(C)(=O)=O)C(=O)NC[S] + [H]; 367
- C-C: CC(C)(C)[CH]C(=O)NCS + [CH2]S(C)(=O)=O; 365
- C-C: [CH3] + C[C](C)C(CS(C)(=O)=O)C(=O)NCS; 363
- C-C: CC(C)(C)[CH]CS(C)(=O)=O + O=[C]NCS; 362
- C-C: C[C](C)C + CS(=O)(=O)C[CH]C(=O)NCS; 329
- C-S: [CH2]C(C(=O)NCS)C(C)(C)C + C[S](=O)=O; 306
- C-S: CC(C)(C)C(C[S](=O)=O)C(=O)NCS + [CH3]; 304
- C-S: [CH2]NC(=O)C(CS(C)(=O)=O)C(C)(C)C + [SH]; 290

C#CC=NCNC(C)=O:

- C-H: [C]#CC=NCNC(C)=O + [H]; 558
- C-C: [C]#C + [CH]=NCNC(C)=O; 525
- N-H: C#CC=NC[N]C(C)=O + [H]; 458
- C-H: C#CC=NCNC([CH2])=O + [H]; 414
- C-N: C#CC=NC[NH] + C[C]=O; 403
- C-H: C#C[C]=NCNC(C)=O + [H]; 398
- C-C: C#CC=NCN[C]=O + [CH3]; 373
- C-N: C#CC=N[CH2] + CC([NH])=O; 336
- C-H: C#CC=N[CH]NC(C)=O + [H]; 305
- C-N: C#CC=[N] + [CH2]NC(C)=O; 303

CC(C)C1CCCC(C=O)C1:

- C-H: [CH2]C(C)C1CCCC(C=O)C1 + [H]; 424
- C-H: CC(C)C1CC[CH]C(C=O)C1 + [H]; 416
- C-H: CC(C)C1C[CH]CC(C=O)C1 + [H]; 414
- C-H: CC(C)C1[CH]C(C=O)CCC1 + [H]; 414
- C-H: CC(C)C1[CH]CCC(C=O)C1 + [H]; 414
- C-H: CC(C)[C]1CCCC(C=O)C1 + [H]; 405
- C-H: C[C](C)C1CCCC(C=O)C1 + [H]; 403
- C-H: CC(C)C1CCCC([C]=O)C1 + [H]; 373
- C-C: [CH3] + C[CH]C1CCCC(C=O)C1; 364
- C-H: CC(C)C1CCC[C](C=O)C1 + [H]; 361
- C-C: C[CH]C + O=CC1C[CH]CCC1; 358
- C-C: CC(C)C1C[CH]CCC1 + [CH]=O; 347